**Calculated conformers (gas phase, atoms numbered as in the SMILES, hydrogens last, from a machine-learned potential, ±0.1 kcal/mol)**

C[C@@]1(Oc2cnsc2)CN[C@@H](N)[C@H]1CC(F)(F)F

conformer  shape                                                                                                energy above the lowest (kcal/mol)
1          C1-C2-O3-C4 174°; C2-O3-C4-C5 175°; N10-C11-N12-H28 39°; C11-C13-C14-C15 -75°; C13-C14-C15-F16 61°   0.00
2          C1-C2-O3-C4 -66°; C2-O3-C4-C5 86°; N10-C11-N12-H28 -49°; C11-C13-C14-C15 -67°; C13-C14-C15-F16 65°   0.02
3          C1-C2-O3-C4 174°; C2-O3-C4-C5 174°; N10-C11-N12-H28 73°; C11-C13-C14-C15 -68°; C13-C14-C15-F16 65°   0.02
4          C1-C2-O3-C4 57°; C2-O3-C4-C5 80°; N10-C11-N12-H28 -33°; C11-C13-C14-C15 -74°; C13-C14-C15-F16 -180°  1.02
5          C1-C2-O3-C4 44°; C2-O3-C4-C5 70°; N10-C11-N12-H28 -79°; C11-C13-C14-C15 -166°; C13-C14-C15-F16 49°   2.55

C[C@@]1(Oc2cnsc2)CN[C@H](N)[C@H]1CC(F)(F)F

conformer  shape                                                                                                  energy above the lowest (kcal/mol)
1          C1-C2-O3-C4 178°; C2-O3-C4-C5 168°; N10-C11-N12-H28 -45°; C11-C13-C14-C15 -160°; C13-C14-C15-F16 -67°  0.00
2          C1-C2-O3-C4 174°; C2-O3-C4-C5 174°; N10-C11-N12-H28 175°; C11-C13-C14-C15 -69°; C13-C14-C15-F16 -165°  1.11
3          C1-C2-O3-C4 49°; C2-O3-C4-C5 -110°; N10-C11-N12-H28 -50°; C11-C13-C14-C15 -171°; C13-C14-C15-F16 47°   2.31
4          C1-C2-O3-C4 174°; C2-O3-C4-C5 174°; N10-C11-N12-H28 73°; C11-C13-C14-C15 -70°; C13-C14-C15-F16 -159°   2.65

C[C@H]1CC[C@@H]([N+](=O)[O-])CC1

conformer  shape                                                   energy above the lowest (kcal/mol)
1          C4-C5-N6-O7 -119°; C1 on C2 axial; N6 on C5 equatorial  0.00
2          C4-C5-N6-O7 62°; C1 on C2 equatorial; N6 on C5 axial    0.37
3          C4-C5-N6-O7 -110°                                       4.49
4          C4-C5-N6-O7 54°                                         4.66

C[C@H]1CC[C@H]([N+](=O)[O-])CC1

conformer  shape                                                       energy above the lowest (kcal/mol)
1          C4-C5-N6-O7 119°; C1 on C2 equatorial; N6 on C5 equatorial  0.00
2          C4-C5-N6-O7 110°                                            6.11
3          C4-C5-N6-O7 168°                                            6.46
4          C4-C5-N6-O7 -59°                                            7.52